**Calculated bonds broken and formed (gas phase, 298.15 K, bond dissociation enthalpies in kcal/mol, ±0.5 kcal/mol)**

CSCF + Cl (hydrogen chloride) → FCCl + CS (methanethiol): ΔH 6.7 kcal/mol
  broken: C-S in CSCF 74.7, Cl-H in Cl (hydrogen chloride) 103.0
  formed: C-Cl in FCCl 84.9, S-H in CS (methanethiol) 86.1

CSCSC + ClCl (chlorine) → CSCSCCl + Cl (hydrogen chloride): ΔH -27.9 kcal/mol
  broken: C-H in CSCSC 94.4, Cl-Cl in ClCl (chlorine) 57.8
  formed: C-Cl in CSCSCCl 77.1, H-Cl in Cl (hydrogen chloride) 103.0

CSCSCC#N + Cl (hydrogen chloride) → CCl (chloromethane) + N#CCSCS: ΔH 7.3 kcal/mol
  broken: C-S in CSCSCC#N 75.6, Cl-H in Cl (hydrogen chloride) 103.0
  formed: C-Cl in CCl (chloromethane) 83.6, S-H in N#CCSCS 87.7

CSCSCC(C)C + OO (hydrogen peroxide) → CO (methanol) + CSCSCC(C)O: ΔH -50.5 kcal/mol
  broken: C-C in CSCSCC(C)C 87.0, O-O in OO (hydrogen peroxide) 50.1
  formed: C-O in CO (methanol) 91.8, C-O in CSCSCC(C)O 95.8

CSCSCC(N)=O + O (water) → NC(=O)O + CSCSC: ΔH -4.8 kcal/mol
  broken: C-C in CSCSCC(N)=O 80.2, O-H in O (water) 118.6
  formed: C-O in NC(=O)O 109.2, C-H in CSCSC 94.4